## Conformers of C#CC[C@@H](C=C)C[C@@H](C=C)C1CC1, computed (gas phase, atoms numbered as in the SMILES, hydrogens last, from a machine-learned potential, ±0.4 kJ/mol)

conformer,shape,energy above the lowest (kJ/mol)
1,C2-C3-C4-C5 -72°; C3-C4-C5-C6 125°; C3-C4-C7-C8 56°; C4-C7-C8-C9 57°; C7-C8-C9-C10 -129°,0.00
2,C2-C3-C4-C5 -74°; C3-C4-C5-C6 3°; C3-C4-C7-C8 53°; C4-C7-C8-C9 66°; C7-C8-C9-C10 16°,0.54
3,C2-C3-C4-C5 62°; C3-C4-C5-C6 -120°; C3-C4-C7-C8 58°; C4-C7-C8-C9 55°; C7-C8-C9-C10 121°,2.78
4,C2-C3-C4-C5 64°; C3-C4-C5-C6 -107°; C3-C4-C7-C8 171°; C4-C7-C8-C9 -55°; C7-C8-C9-C10 129°,4.01
5,C2-C3-C4-C5 70°; C3-C4-C5-C6 4°; C3-C4-C7-C8 -71°; C4-C7-C8-C9 72°; C7-C8-C9-C10 -128°,5.56